# Conformers (calculated, isolated molecules, atoms numbered as in the SMILES, hydrogens last, from a machine-learned potential, ±0.4 kJ/mol)

## CN[C@@]1(CO)C[C@@H](OCc2nncs2)[C@H](C(=O)OC)N1C(C)C

conformer  shape                                                                                                                                                         ΔE (kJ/mol)
1          C1-N2-C3-C4 -51°; N2-C3-C4-O5 -175°; C3-C4-O5-H30 37°; C6-C7-O8-C9 -90°; C7-O8-C9-C10 76°; hydrogen bond O5-H···O17 2.15 Å; hydrogen bond O5-H···N20 2.26 Å   0.0
2          C1-N2-C3-C4 -52°; N2-C3-C4-O5 -170°; C3-C4-O5-H30 35°; C6-C7-O8-C9 -168°; C7-O8-C9-C10 70°; hydrogen bond O5-H···O17 2.21 Å; hydrogen bond O5-H···N20 2.20 Å  0.7
3          C1-N2-C3-C4 -53°; N2-C3-C4-O5 -166°; C3-C4-O5-H30 36°; C6-C7-O8-C9 -154°; C7-O8-C9-C10 -71°; hydrogen bond O5-H···N20 2.11 Å                                  8.4
4          C1-N2-C3-C4 -65°; N2-C3-C4-O5 -178°; C3-C4-O5-H30 47°; C6-C7-O8-C9 -111°; C7-O8-C9-C10 -67°; hydrogen bond O5-H···N20 2.22 Å                                  10.6
5          C1-N2-C3-C4 -176°; N2-C3-C4-O5 -171°; C3-C4-O5-H30 37°; C6-C7-O8-C9 177°; C7-O8-C9-C10 -116°; hydrogen bond O5-H···N20 2.15 Å                                 12.5

## CN[C@@]1(CO)C[C@H](OCc2nncs2)[C@H](C(=O)OC)N1C(C)C

conformer  shape                                                                                                                        ΔE (kJ/mol)
1          C1-N2-C3-C4 -55°; N2-C3-C4-O5 -176°; C3-C4-O5-H30 33°; C6-C7-O8-C9 163°; C7-O8-C9-C10 -71°; hydrogen bond O5-H···O17 2.06 Å  0.0
2          C1-N2-C3-C4 -64°; N2-C3-C4-O5 -45°; C3-C4-O5-H30 29°; C6-C7-O8-C9 148°; C7-O8-C9-C10 76°; hydrogen bond O5-H···N2 2.11 Å     9.2
3          C1-N2-C3-C4 175°; N2-C3-C4-O5 -54°; C3-C4-O5-H30 171°; C6-C7-O8-C9 68°; C7-O8-C9-C10 177°                                    11.8
4          C1-N2-C3-C4 -170°; N2-C3-C4-O5 60°; C3-C4-O5-H30 70°; C6-C7-O8-C9 67°; C7-O8-C9-C10 -85°                                     15.0
5          C1-N2-C3-C4 -57°; N2-C3-C4-O5 -170°; C3-C4-O5-H30 40°; C6-C7-O8-C9 87°; C7-O8-C9-C10 -77°; hydrogen bond O5-H···N20 2.16 Å   26.9

## CNC1(COC(=O)N[C@@H]2C[C@@]3(CN)SC[C@@H]3CN2)CC1

conformer  shape                                                                                                                     ΔE (kJ/mol)
1          C1-N2-C3-C4 61°; N2-C3-C4-O5 61°; C3-C4-O5-C6 97°; C4-O5-C6-O7 3°; O5-C6-N8-C9 -170°                                      0.0
2          C1-N2-C3-C4 63°; N2-C3-C4-O5 63°; C3-C4-O5-C6 179°; C4-O5-C6-O7 0°; O5-C6-N8-C9 166°                                      10.3
3          C1-N2-C3-C4 65°; N2-C3-C4-O5 -71°; C3-C4-O5-C6 -96°; C4-O5-C6-O7 -4°; O5-C6-N8-C9 170°                                    13.0
4          C1-N2-C3-C4 65°; N2-C3-C4-O5 -178°; C3-C4-O5-C6 98°; C4-O5-C6-O7 4°; O5-C6-N8-C9 -170°; hydrogen bond N13-H···N18 2.10 Å  16.8
5          C1-N2-C3-C4 86°; N2-C3-C4-O5 -60°; C3-C4-O5-C6 -97°; C4-O5-C6-O7 4°; O5-C6-N8-C9 -7°                                      21.8

## CNC1(COC(=O)N[C@@H]2C[C@@]3(CN)SC[C@H]3CN2)CC1

conformer  shape                                                                                                                                                         ΔE (kJ/mol)
1          C1-N2-C3-C4 -77°; N2-C3-C4-O5 -62°; C3-C4-O5-C6 96°; C4-O5-C6-O7 13°; O5-C6-N8-C9 172°; N8 on C9 axial; C12 on C11 axial; S14 on C11 axial; C15 on C16 axial  0.0
2          C1-N2-C3-C4 -65°; N2-C3-C4-O5 -70°; C3-C4-O5-C6 97°; C4-O5-C6-O7 4°; O5-C6-N8-C9 -167°                                                                        8.1
3          C1-N2-C3-C4 -64°; N2-C3-C4-O5 -179°; C3-C4-O5-C6 -176°; C4-O5-C6-O7 0°; O5-C6-N8-C9 -172°                                                                     8.7
4          C1-N2-C3-C4 80°; N2-C3-C4-O5 64°; C3-C4-O5-C6 91°; C4-O5-C6-O7 7°; O5-C6-N8-C9 166°                                                                           9.0
5          C1-N2-C3-C4 -58°; N2-C3-C4-O5 -59°; C3-C4-O5-C6 163°; C4-O5-C6-O7 4°; O5-C6-N8-C9 166°                                                                        11.5

## CNC1(COC(=O)N[C@@H]2C[C@]3(CN)SC[C@H]3CN2)CC1

conformer  shape                                                                                                                                                                                                        ΔE (kJ/mol)
1          C1-N2-C3-C4 63°; N2-C3-C4-O5 179°; C3-C4-O5-C6 174°; C4-O5-C6-O7 -2°; O5-C6-N8-C9 171°; N8 on C9 equatorial; C12 on C11 axial; S14 on C11 equatorial; C15 on C16 equatorial                                  0.0
2          C1-N2-C3-C4 62°; N2-C3-C4-O5 69°; C3-C4-O5-C6 -98°; C4-O5-C6-O7 -14°; O5-C6-N8-C9 -21°; N8 on C9 equatorial; C12 on C11 axial; S14 on C11 equatorial; C15 on C16 equatorial                                  1.3
3          C1-N2-C3-C4 -82°; N2-C3-C4-O5 64°; C3-C4-O5-C6 -97°; C4-O5-C6-O7 0°; O5-C6-N8-C9 173°; N8 on C9 equatorial; C12 on C11 axial; S14 on C11 equatorial; C15 on C16 equatorial; hydrogen bond N18-H···O7 2.28 Å  1.8
4          C1-N2-C3-C4 64°; N2-C3-C4-O5 71°; C3-C4-O5-C6 -99°; C4-O5-C6-O7 1°; O5-C6-N8-C9 -172°                                                                                                                        8.7
5          C1-N2-C3-C4 -65°; N2-C3-C4-O5 179°; C3-C4-O5-C6 179°; C4-O5-C6-O7 0°; O5-C6-N8-C9 -167°; N8 on C9 equatorial; C12 on C11 axial; S14 on C11 equatorial; C15 on C16 equatorial                                 14.7

## CNC1(CO[C@@H]2C[C@@H]2NCc2ccc3ccccc3c2)CSC1

conformer  shape                                                                                       ΔE (kJ/mol)
1          C1-N2-C3-C4 -56°; N2-C3-C4-O5 -55°; C3-C4-O5-C6 152°; C4-O5-C6-C7 172°; C7-C8-N9-C10 -177°  0.0
2          C1-N2-C3-C4 67°; N2-C3-C4-O5 -78°; C3-C4-O5-C6 -156°; C4-O5-C6-C7 151°; C7-C8-N9-C10 87°    0.9
3          C1-N2-C3-C4 65°; N2-C3-C4-O5 176°; C3-C4-O5-C6 164°; C4-O5-C6-C7 -70°; C7-C8-N9-C10 -153°   3.2
4          C1-N2-C3-C4 60°; N2-C3-C4-O5 59°; C3-C4-O5-C6 155°; C4-O5-C6-C7 169°; C7-C8-N9-C10 -180°    6.4
5          C1-N2-C3-C4 66°; N2-C3-C4-O5 178°; C3-C4-O5-C6 -167°; C4-O5-C6-C7 172°; C7-C8-N9-C10 -156°  12.4